Conformers, calculated (isolated molecules, atoms numbered as in the SMILES, hydrogens last, from a machine-learned potential, ±0.1 kcal/mol)

CC(C)(CN[C@@H]1CC[C@H]2CC[C@H]2C1)C(F)F

conformer	shape	ΔE (kcal/mol)
1	C1-C2-C4-N5 57°; C2-C4-N5-C6 168°; C4-N5-C6-C7 -82°; C1-C2-C14-F15 60°	0.00
2	C1-C2-C4-N5 -178°; C2-C4-N5-C6 -170°; C4-N5-C6-C7 -162°; C1-C2-C14-F15 61°	0.30
3	C1-C2-C4-N5 180°; C2-C4-N5-C6 -166°; C4-N5-C6-C7 -58°; C1-C2-C14-F15 -58°	0.59
4	C1-C2-C4-N5 -57°; C2-C4-N5-C6 -177°; C4-N5-C6-C7 -167°; C1-C2-C14-F15 -178°	1.64
5	C1-C2-C4-N5 -65°; C2-C4-N5-C6 172°; C4-N5-C6-C7 -72°; C1-C2-C14-F15 178°	1.70

CC(=O)CNC(=S)NC1CC1

conformer	shape	ΔE (kcal/mol)
1	C1-C2-C4-N5 -178°; C2-C4-N5-C6 -176°; C4-N5-C6-S7 -4°; N5-C6-N8-C9 11°; C6-N8-C9-C10 -147°	0.00
2	C1-C2-C4-N5 161°; C2-C4-N5-C6 -77°; C4-N5-C6-S7 -18°; N5-C6-N8-C9 -2°; C6-N8-C9-C10 -137°	1.26
3	C1-C2-C4-N5 -161°; C2-C4-N5-C6 81°; C4-N5-C6-S7 16°; N5-C6-N8-C9 17°; C6-N8-C9-C10 -149°	2.14
4	C1-C2-C4-N5 177°; C2-C4-N5-C6 174°; C4-N5-C6-S7 4°; N5-C6-N8-C9 -172°; C6-N8-C9-C10 -154°	2.83
5	C1-C2-C4-N5 -12°; C2-C4-N5-C6 88°; C4-N5-C6-S7 2°; N5-C6-N8-C9 -11°; C6-N8-C9-C10 79°	3.12